**Enthalpies of homolysis (computed, isolated molecules, 298.15 K, some bonds left out, machine-learned potential, ±2 kJ/mol)**

NC(=O)C1COC(OO)C1

bond	radicals formed	enthalpy of homolysis (kJ/mol)
O-O	NC(=O)C1COC([O])C1 + hydroxyl radical, [OH]	189.0
C-O	NC(=O)C1C[CH]OC1 + [O]O	312.7
C-C	N[C]=O + OOC1C[CH]CO1	358.4
O-H	NC(=O)C1COC(O[O])C1 + hydrogen atom, [H]	373.4
C-H	NC(=O)[C]1COC(OO)C1 + hydrogen atom, [H]	390.9
C-H	NC(=O)C1[CH]OC(OO)C1 + hydrogen atom, [H]	399.6
C-H	NC(=O)C1[CH]C(OO)OC1 + hydrogen atom, [H]	416.0
C-N	amino radical, [NH2] + O=[C]C1COC(OO)C1	420.4
N-H	[NH]C(=O)C1COC(OO)C1 + hydrogen atom, [H]	471.3

NC(=O)C1COC([N+](=O)[O-])C1

bond	radicals formed	enthalpy of homolysis (kJ/mol)
C-N	NC(=O)C1C[CH]OC1 + O=[N+][O-]	250.0
C-C	N[C]=O + O=[N+]([O-])C1C[CH]CO1	358.0
C-H	NC(=O)C1CO[C]([N+](=O)[O-])C1 + hydrogen atom, [H]	389.0
C-H	NC(=O)[C]1COC([N+](=O)[O-])C1 + hydrogen atom, [H]	391.5
C-H	NC(=O)C1[CH]OC([N+](=O)[O-])C1 + hydrogen atom, [H]	406.2
C-H	NC(=O)C1[CH]C([N+](=O)[O-])OC1 + hydrogen atom, [H]	413.8
C-N	amino radical, [NH2] + O=[C]C1COC([N+](=O)[O-])C1	422.5
N-H	[NH]C(=O)C1COC([N+](=O)[O-])C1 + hydrogen atom, [H]	474.2